Computed reaction enthalpies from bond strengths (gas phase, 298.15 K, bond dissociation enthalpies in kJ/mol, ±1.9 kJ/mol)

CN=CCC(F)F + [H][H] → F + CN=CCCF
Broken: F-C in CN=CCC(F)F 508.7, H-H in [H][H] 435.4
Formed: F-H in F 570.3, C-H in CN=CCCF 416.6
ΔH = 944.1 - 986.9 = -42.8 kJ/mol

CN=CCC(N)=O + O → NC(=O)CC=NCO + [H][H]
Broken: C-H in CN=CCC(N)=O 373.9, O-H in O 496.4
Formed: C-O in NC(=O)CC=NCO 353.8, H-H in [H][H] 435.4
ΔH = 870.3 - 789.2 = 81.1 kJ/mol